# Geometry and vibrations (calculated, isolated molecules, Å, at the energy minimum)

## C[Si](C)(C)O/C=C/C(F)F, C6H12F2OSi

22
C[Si](C)(C)O/C=C/C(F)F C6H12F2OSi
F 0.927 -1.730 -3.678
H 2.641 -0.303 -0.815
H -1.018 2.327 -0.896
C 0.815 -1.156 -1.412
C 1.447 -2.000 -2.445
H -1.214 -1.600 0.846
H -0.405 -1.217 2.363
H 0.527 1.634 2.997
H -2.442 1.686 -0.080
H -0.257 -1.237 -1.305
H -1.083 2.285 2.681
O 1.160 0.481 0.308
Si -0.387 0.752 0.889
H -2.041 -0.633 2.064
H 0.314 2.924 1.813
C -1.073 -0.823 1.596
H 2.528 -1.876 -2.503
C -0.133 2.016 2.217
C -1.459 1.424 -0.473
F 1.189 -3.321 -2.217
H -1.606 0.713 -1.285
C 1.569 -0.345 -0.665

Harmonic vibrations (cm^-1): 33, 40, 78, 92, 130, 132, 155, 170, 175, 209, 228, 240, 276, 306, 419, 489, 582, 606, 628, 679, 698, 705, 726, 772, 780, 834, 872, 873, 883, 978, 1070, 1086, 1181, 1256, 1278, 1297, 1298, 1304, 1367, 1382, 1443, 1454, 1459, 1459, 1467, 1468, 1477, 1711, 3034, 3034, 3035, 3098, 3113, 3114, 3118, 3125, 3126, 3127, 3164, 3210
Zero-point energy: 451.8 kJ/mol
Entropy at 298.15 K (vibrations below 60 cm^-1 counted as 60): 486.8 J/(mol K)
Rotational constants (GHz): 2.203, 0.481, 0.471

## C[Si](C)(C)O/C=C\C1CC1, C8H16OSi

26
C[Si](C)(C)O/C=C\C1CC1 C8H16OSi
H 2.597 -1.454 -0.317
H 1.784 0.789 -0.204
H 0.981 3.126 -0.800
H -3.169 2.551 0.190
H 0.665 2.115 2.125
H -0.403 -2.281 -0.342
O -0.238 0.269 -0.233
H -0.508 4.049 -0.651
H -2.902 1.367 -1.091
H 0.342 -4.237 -1.696
C -0.415 2.105 1.971
C 1.089 -0.044 -0.237
C 1.103 -3.754 0.336
C -2.668 1.614 -0.056
H -0.803 3.076 2.283
H -0.328 2.873 -1.954
C 1.525 -1.303 -0.300
H 2.052 -3.610 -1.664
H -3.085 0.833 0.580
Si -0.838 1.757 0.193
H 2.058 -3.727 0.839
C 1.099 -3.684 -1.161
C 0.656 -2.488 -0.354
H -0.838 1.344 2.627
H 0.349 -4.354 0.821
C -0.103 3.068 -0.905

Harmonic vibrations (cm^-1): 6, 40, 64, 76, 132, 145, 155, 158, 191, 193, 225, 253, 287, 306, 325, 545, 581, 650, 673, 694, 703, 753, 763, 767, 779, 798, 830, 867, 870, 873, 917, 922, 929, 972, 1049, 1073, 1106, 1140, 1206, 1206, 1223, 1281, 1292, 1293, 1298, 1353, 1454, 1458, 1459, 1462, 1467, 1472, 1474, 1477, 1513, 1719, 3028, 3029, 3034, 3108, 3111, 3116, 3117, 3118, 3123, 3142, 3144, 3147, 3178, 3194, 3229, 3243
Zero-point energy: 580.1 kJ/mol
Entropy at 298.15 K (vibrations below 60 cm^-1 counted as 60): 491.5 J/(mol K)
Rotational constants (GHz): 2.297, 0.474, 0.464

## C[Si](C)(C)O/C=C/CCO, C7H16O2Si

26
C[Si](C)(C)O/C=C/CCO C7H16O2Si
H -2.908 -1.598 3.676
H 1.915 -1.081 -3.047
C -2.386 -1.744 2.733
H -2.241 -1.408 -0.182
H 0.050 2.641 -2.103
C 2.656 0.301 -0.171
O -1.029 -1.973 3.065
H 0.595 2.806 -0.434
H -3.616 -0.345 1.677
C -0.721 -0.047 0.227
Si 1.291 0.627 -1.391
H 2.378 0.614 0.837
H 2.903 -0.760 -0.136
C -1.846 -0.696 0.533
H 1.737 3.026 -1.755
H -0.293 0.677 0.917
H 2.592 0.491 -3.478
C 0.878 2.441 -1.422
H 0.885 0.154 -3.769
H -2.816 -2.622 2.240
C 1.711 -0.011 -3.078
H -2.151 0.350 2.366
O -0.062 -0.234 -0.944
H 3.559 0.847 -0.446
C -2.550 -0.519 1.841
H -0.531 -1.935 2.243

Harmonic vibrations (cm^-1): 6, 32, 67, 85, 130, 146, 153, 158, 179, 190, 199, 221, 259, 288, 324, 366, 400, 430, 526, 630, 674, 695, 704, 766, 777, 797, 826, 868, 871, 877, 896, 931, 949, 1005, 1096, 1140, 1198, 1216, 1240, 1293, 1294, 1294, 1299, 1360, 1378, 1389, 1431, 1454, 1458, 1459, 1467, 1469, 1477, 1480, 1521, 1719, 3005, 3029, 3030, 3034, 3035, 3086, 3103, 3109, 3110, 3117, 3117, 3119, 3120, 3124, 3164, 3798
Zero-point energy: 578.2 kJ/mol
Entropy at 298.15 K (vibrations below 60 cm^-1 counted as 60): 503.2 J/(mol K)
Rotational constants (GHz): 2.158, 0.449, 0.429

## C[Si](C)(C)O/C=C/CCl, C6H13ClOSi

22
C[Si](C)(C)O/C=C/CCl C6H13ClOSi
H 0.225 -0.706 2.651
H -0.474 0.804 2.066
C -0.591 -0.280 2.066
C -1.872 -0.146 -0.720
H 2.962 2.219 -1.552
H -2.870 -0.260 -0.292
C 2.091 2.591 -1.020
H 0.422 1.748 0.144
C 1.555 0.213 -0.766
H -1.674 0.920 -0.824
Cl 1.154 3.582 -2.205
H -1.886 -0.582 -1.720
C -0.921 -2.827 0.419
H 2.406 -0.030 -1.391
H -0.149 -3.328 1.002
H 2.407 3.294 -0.255
H -1.886 -3.043 0.880
Si -0.616 -1.001 0.350
O 0.893 -0.884 -0.353
H -1.526 -0.511 2.579
H -0.920 -3.259 -0.582
C 1.269 1.486 -0.476

Harmonic vibrations (cm^-1): 31, 40, 84, 104, 129, 138, 154, 172, 190, 218, 228, 254, 302, 318, 383, 589, 611, 679, 696, 703, 706, 735, 771, 780, 836, 870, 873, 882, 909, 969, 1117, 1191, 1256, 1279, 1295, 1296, 1301, 1329, 1384, 1454, 1459, 1460, 1466, 1468, 1477, 1494, 1701, 3031, 3033, 3035, 3092, 3110, 3113, 3118, 3122, 3124, 3125, 3152, 3164, 3194
Zero-point energy: 467.7 kJ/mol
Entropy at 298.15 K (vibrations below 60 cm^-1 counted as 60): 479.8 J/(mol K)
Rotational constants (GHz): 2.327, 0.472, 0.457

## C[Si](C)(C)O/C=C\CCl, C6H13ClOSi

22
C[Si](C)(C)O/C=C\CCl C6H13ClOSi
C -0.474 -0.592 2.646
C -1.535 -0.000 -1.719
H 1.393 -1.397 -2.115
H 1.498 0.076 -3.082
H -1.075 1.004 1.409
H -1.132 -0.268 3.439
H 0.863 -1.807 3.801
H -1.681 0.408 -2.720
C -0.458 0.118 1.516
H 1.052 -1.949 2.038
H -2.329 0.393 -1.082
H 1.298 2.571 -0.544
H -0.445 2.748 -0.336
Cl -0.695 -3.286 2.876
O 0.327 -0.206 0.460
C 1.504 -0.314 -2.063
C 0.328 2.296 -0.959
C 0.344 -1.811 2.847
Si 0.145 0.448 -1.064
H 0.248 2.744 -1.951
H 2.478 -0.094 -1.625
H -1.655 -1.082 -1.774

Harmonic vibrations (cm^-1): 7, 28, 60, 98, 135, 155, 159, 180, 192, 194, 238, 244, 283, 318, 492, 552, 642, 675, 696, 704, 715, 768, 777, 786, 813, 870, 874, 894, 940, 946, 1056, 1143, 1217, 1275, 1294, 1295, 1300, 1306, 1441, 1454, 1458, 1459, 1467, 1470, 1477, 1497, 1711, 3029, 3030, 3034, 3103, 3109, 3111, 3117, 3118, 3119, 3124, 3141, 3172, 3211
Zero-point energy: 467.6 kJ/mol
Entropy at 298.15 K (vibrations below 60 cm^-1 counted as 60): 481.3 J/(mol K)
Rotational constants (GHz): 2.117, 0.479, 0.457

## C[Si](C)(C)O/C=C/CN, C6H15NOSi

24
C[Si](C)(C)O/C=C/CN C6H15NOSi
H 1.492 -2.752 0.851
C -1.311 -1.068 1.307
H 0.549 2.546 -0.496
H 0.480 0.264 3.679
C 0.362 1.479 -0.442
N -1.841 1.524 -3.168
H 0.129 1.077 -3.615
C -0.425 1.525 -2.789
H 2.579 -1.440 0.401
H 2.115 -0.127 3.147
H 1.221 -1.857 -0.642
H -2.150 0.576 -3.342
H -1.924 -0.346 1.848
H -2.396 1.865 -2.394
H 1.007 -1.418 3.614
C -0.108 0.821 -1.504
H -1.445 -2.041 1.782
O 0.664 0.976 0.778
C 1.536 -1.761 0.396
H -1.696 -1.138 0.290
H -0.298 -0.245 -1.457
C 1.075 -0.452 3.113
Si 0.481 -0.570 1.361
H -0.095 2.563 -2.719

Harmonic vibrations (cm^-1): 33, 44, 93, 101, 130, 136, 154, 173, 189, 214, 230, 238, 263, 303, 342, 451, 586, 612, 677, 694, 703, 732, 769, 778, 822, 857, 868, 871, 888, 900, 967, 1078, 1093, 1178, 1246, 1293, 1294, 1297, 1303, 1366, 1388, 1397, 1454, 1459, 1460, 1467, 1467, 1477, 1496, 1664, 1698, 3032, 3032, 3034, 3044, 3087, 3110, 3111, 3117, 3123, 3124, 3125, 3162, 3165, 3494, 3579
Zero-point energy: 536.7 kJ/mol
Entropy at 298.15 K (vibrations below 60 cm^-1 counted as 60): 481.0 J/(mol K)
Rotational constants (GHz): 2.545, 0.625, 0.610